# Calculated geometry (isolated molecules, Å, at the energy minimum)

15
C5H6N2O2
H -0.313 -2.295 -1.385
N 2.760 -2.882 -1.005
O 0.721 2.125 0.339
O -1.123 3.200 1.044
C 0.293 -0.574 -0.235
C 0.317 -2.072 -0.526
H -2.445 1.196 0.579
H 0.938 -0.338 0.611
C 1.676 -2.539 -0.796
C -0.459 2.130 0.572
C -1.401 0.977 0.386
H -0.475 3.909 1.145
H 0.680 -0.014 -1.086
N -1.087 -0.200 0.033
H -0.082 -2.622 0.324
SMILES: N#CCC/N=C\C(=O)O